Computed conformers (isolated molecules, atoms numbered as in the SMILES, hydrogens last, machine-learned potential, ±0.4 kJ/mol)

CSc1cc(COc2ccc(N)nc2)oc1C#Cc1nn[nH]n1:

conformer: shape | energy above the lowest (kJ/mol)
- 1: C1-S2-C3-C4 -165°; C4-C5-C6-O7 19°; C5-C6-O7-C8 75°; C6-O7-C8-C9 177°; C10-C11-N12-H32 -32° | 0.0
- 2: C1-S2-C3-C4 -146°; C4-C5-C6-O7 32°; C5-C6-O7-C8 69°; C6-O7-C8-C9 -177°; C10-C11-N12-H32 -32° | 0.0
- 3: C1-S2-C3-C4 171°; C4-C5-C6-O7 33°; C5-C6-O7-C8 70°; C6-O7-C8-C9 2°; C10-C11-N12-H32 164° | 0.8
- 4: C1-S2-C3-C4 157°; C4-C5-C6-O7 1°; C5-C6-O7-C8 180°; C6-O7-C8-C9 180°; C10-C11-N12-H32 -32° | 1.9
- 5: C1-S2-C3-C4 -161°; C4-C5-C6-O7 21°; C5-C6-O7-C8 74°; C6-O7-C8-C9 -3°; C10-C11-N12-H32 -164° | 2.0

CSc1cc(Cl)c(NN)cn1:

- 1: C1-S2-C3-C4 179°; C5-C7-N8-N9 159°; C7-N8-N9-H17 83° | 0.0
- 2: C1-S2-C3-C4 180°; C5-C7-N8-N9 161°; C7-N8-N9-H17 148° | 1.8
- 3: C1-S2-C3-C4 179°; C5-C7-N8-N9 68°; C7-N8-N9-H17 29° | 8.9

CSc1cc(Cl)cc([C@@H](C)CN)c1C[C@H](O)C#N:

- 1: C1-S2-C3-C4 84°; C7-C8-C9-C10 -62°; C8-C9-C11-N12 59°; C9-C11-N12-H30 170°; C8-C13-C14-C15 80° | 0.0
- 2: C1-S2-C3-C4 2°; C7-C8-C9-C10 -34°; C8-C9-C11-N12 174°; C9-C11-N12-H30 -68°; C8-C13-C14-C15 -98° | 0.6
- 3: C1-S2-C3-C4 9°; C7-C8-C9-C10 -49°; C8-C9-C11-N12 67°; C9-C11-N12-H30 84°; C8-C13-C14-C15 -84° | 1.8
- 4: C1-S2-C3-C4 93°; C7-C8-C9-C10 -74°; C8-C9-C11-N12 167°; C9-C11-N12-H30 171°; C8-C13-C14-C15 94° | 9.2